## Electron affinities of radicals, calculated (isolated molecules, 298.15 K, ±0.6 kcal/mol)

radical,anion,electron affinity (kcal/mol)
[CH2]C(=O)c1ccc2cccc(O)c2c1,[CH2-]C(=O)c1ccc2cccc(O)c2c1,53.0
CC(=O)c1ccc2cccc([O])c2c1,CC(=O)c1ccc2cccc([O-])c2c1,61.8